Isomers (computed, isolated molecules, 298.15 K):

**C10H15NO2 (±1 kJ/mol)**

isomer                             relative enthalpy (kJ/mol)
CC(C)(C)/C=C/C=C/C=C/[N+](=O)[O-]  0
CC(C)(C)/C=C/C=C\C=C/[N+](=O)[O-]  17
CC(C)(C)/C=C/C=C\C=C\[N+](=O)[O-]  6
CC(C)(C)/C=C/C=C/C=C\[N+](=O)[O-]  8

**C10H22S (±2 kJ/mol)**

isomer               relative enthalpy (kJ/mol)
CSCCCCCC(C)(C)C      23
CC(C)(C)CSCC(C)(C)C  0

**C14H26O3S2 (±1.2 kJ/mol)**

isomer                                                 relative enthalpy (kJ/mol)
C[C@@H](C1CCCCC1)[C@@H](S)[C@H]1OCC[C@H]1S(C)(=O)=O    16
C[C@@H](C1CCCCC1)[C@@H](S)[C@@H]1OCC[C@@H]1S(C)(=O)=O  27
C[C@@H](C1CCCCC1)[C@@H](S)[C@@H]1OCC[C@H]1S(C)(=O)=O   0
C[C@@H](C1CCCCC1)[C@@H](S)[C@H]1OCC[C@@H]1S(C)(=O)=O   12

**C13H17F2N3O2 (±1.3 kJ/mol)**

isomer                                         relative enthalpy (kJ/mol)
O=C(Nc1nnco1)[C@@]12CCCC[C@@H]1CC[C@H]2C(F)F   1
O=C(Nc1nnco1)[C@@]12CCCC[C@H]1CC[C@H]2C(F)F    4
O=C(Nc1nnco1)[C@@]12CCCC[C@@H]1CC[C@@H]2C(F)F  0
O=C(Nc1nnco1)[C@@]12CCCC[C@H]1CC[C@@H]2C(F)F   13

**C10H12O (±2 kJ/mol)**

isomer                    relative enthalpy (kJ/mol)
CO[C@@H]1C[C@H]1c1ccccc1  0
C#CCC(=O)/C=C/CC1CC1      181
C#C/C=C/OCC(=C)CC=C       237
C=C(C)CC(=O)/C=C/C#CC     114
C#CCCC(=O)/C=C/C(=C)C     118

**C17H15N3O3S (±4 kJ/mol)**

isomer                                             relative enthalpy (kJ/mol)
O=S(=O)(CCO)c1cccc(/N=C/c2cccc3ccnnc23)c1          204
NS(=O)(=O)c1c[nH]c(/C(=C/n2cccc2)C(=O)c2ccccc2)c1  137
C#Cc1cc(C=O)c(NN)cc1/C=N/c1ccccc1S(C)(=O)=O        344
CS[C@@H](c1ccc2cccnc2c1)[C@@H](O)OC(=O)c1cncnc1    10
CC(=O)[C@@H](OC(=O)c1ccc2ccncc2c1)Sc1ncc(C)[nH]1   0

**C9H17NO2 (±2 kJ/mol)**

isomer                             relative enthalpy (kJ/mol)
CC(C)C1([N+](=O)[O-])CCCCC1        241
CC(=O)[C@@H]1[C@@H](CO)CCC[C@H]1N  25
CC[C@@]12CCC[C@@H]1N[C@@](C)(O)O2  0
CO/C=C/OC[C@@H]1CC[C@@H](N)C1      207
CO[C@@H]1C[C@H]2CCNC[C@@H]2CO1     98
C1COCN[C@@H]2COCC[C@@H]2C1         141
CC(=O)[C@@H]1CNCC[C@H]1CCO         71
COC(=O)CC(C)(C)C1CNC1              123

**C11H14NO2P (±3 kJ/mol)**

isomer                               relative enthalpy (kJ/mol)
CP(C)C[C@@](O)(C#N)Oc1ccccc1         54
O=[N+]([O-])c1ccc([P@@H]CC2CCC2)cc1  348
CP(C)CC(=O)/N=C/Oc1ccccc1            30
C/C(=C\P(C)C)c1ccc([N+](=O)[O-])cc1  280
CP(C)COC(=O)/C=C/c1ccncc1            36
CP(C)C(O)(O)Cc1ccc(C#N)cc1           0